# Bond dissociation enthalpy by substituent (calculated, isolated molecules, 298.15 K, from a machine-learned potential, ±2 kJ/mol)

| substituent | molecule | product | bond dissociation enthalpy (kJ/mol) |
| --- | --- | --- | --- |
| methylthio | CSCc1cccc(O)c1 | CSCc1c[c]cc(O)c1 + [H] | 471.6 |
| propargyl | C#CCCc1cccc(O)c1 | C#CCCc1c[c]cc(O)c1 + [H] | 471.3 |
| methyl | CCc1cccc(O)c1 | CCc1c[c]cc(O)c1 + [H] | 470.7 |
| 4-cyanophenyl | N#Cc1ccc(Cc2cccc(O)c2)cc1 | N#Cc1ccc(Cc2c[c]cc(O)c2)cc1 + [H] | 471.7 |
| H | Cc1cccc(O)c1 | Cc1c[c]cc(O)c1 + [H] | 470.8 |

| substituent | molecule | product | bond dissociation enthalpy (kJ/mol) |
| --- | --- | --- | --- |
| ethynyl | C#CCC(C#C)N=O | C#CC[C](C#C)N=O + [H] | 282.7 |
| 2-thienyl | C#CCC(N=O)c1cccs1 | C#CC[C](N=O)c1cccs1 + [H] | 282.2 |
| methyl | C#CCC(C)N=O | C#CC[C](C)N=O + [H] | 287.4 |
| H | C#CCCN=O | C#CC[CH]N=O + [H] | 294.0 |
| chloromethyl | C#CCC(CCl)N=O | C#CC[C](CCl)N=O + [H] | 290.2 |

| substituent | molecule | product | bond dissociation enthalpy (kJ/mol) |
| --- | --- | --- | --- |
| benzyl | CNC(=O)NCc1ccccc1 | C[N]C(=O)NCc1ccccc1 + [H] | 423.6 |
| cyanomethyl | CNC(=O)NCC#N | C[N]C(=O)NCC#N + [H] | 429.0 |
| phenoxy | CNC(=O)NOc1ccccc1 | C[N]C(=O)NOc1ccccc1 + [H] | 448.4 |
| fluoro | CNC(=O)NF | C[N]C(=O)NF + [H] | 453.6 |
| silyl | CNC(=O)N[SiH3] | C[N]C(=O)N[SiH3] + [H] | 431.5 |